Bonds broken and formed, calculated (gas phase, 298.15 K, bond dissociation enthalpies in kJ/mol, machine-learned potential, ±2 kJ/mol)

CC(CO)CCC#N + ClCl (chlorine) → CC(CCC#N)C(O)Cl + Cl (hydrogen chloride)
Broken: C-H in CC(CO)CCC#N 401.3, Cl-Cl in ClCl (chlorine) 242.0
Formed: C-Cl in CC(CCC#N)C(O)Cl 353.1, H-Cl in Cl (hydrogen chloride) 431.1
ΔH = 643.3 - 784.2 = -140.9 kJ/mol

CC(=O)Nc1cnc(O)cn1 + N (ammonia) → Nc1cnc(O)cn1 + CC(N)=O (acetamide)
Broken: C-N in CC(=O)Nc1cnc(O)cn1 463.3, N-H in N (ammonia) 448.6
Formed: C-N in Nc1cnc(O)cn1 436.9, N-H in CC(N)=O (acetamide) 466.9
ΔH = 911.9 - 903.8 = 8.1 kJ/mol

CCCC(O)CC=O + OO (hydrogen peroxide) → O=CCO + CCCC(O)O
Broken: C-C in CCCC(O)CC=O 341.8, O-O in OO (hydrogen peroxide) 209.5
Formed: C-O in O=CCO 369.5, C-O in CCCC(O)O 419.6
ΔH = 551.3 - 789.1 = -237.8 kJ/mol